Bond dissociation enthalpies (calculated, gas phase, 298.15 K, some bonds left out, machine-learned potential, ±2 kJ/mol)

CC(=O)C1CCCC(Cc2ccccc2)N1

bond	radicals formed	bond dissociation enthalpy (kJ/mol)
C-C	methyl radical, [CH3] + O=[C]C1CCCC(Cc2ccccc2)N1	349.5
C-C	acetyl radical, C[C]=O + [CH]1CCCC(Cc2ccccc2)N1	318.8
C-C	CC(=O)C1CCC[CH]N1 + benzyl radical, [CH2]c1ccccc1	303.1
C-C	[CH2]C1CCCC(C(C)=O)N1 + phenyl radical, [c]1ccccc1	437.5
C-H	[CH2]C(=O)C1CCCC(Cc2ccccc2)N1 + hydrogen atom, [H]	403.1
C-H	CC(=O)C1[CH]CCC(Cc2ccccc2)N1 + hydrogen atom, [H]	422.8
C-H	CC(=O)C1C[CH]CC(Cc2ccccc2)N1 + hydrogen atom, [H]	413.8
C-H	CC(=O)C1CC[CH]C(Cc2ccccc2)N1 + hydrogen atom, [H]	421.5
C-H	CC(=O)C1CCC[C](Cc2ccccc2)N1 + hydrogen atom, [H]	381.8
C-H	CC(=O)C1CCCC([CH]c2ccccc2)N1 + hydrogen atom, [H]	378.9
C-H	CC(=O)C1CCCC(Cc2[c]cccc2)N1 + hydrogen atom, [H]	470.1
C-H	CC(=O)C1CCCC(Cc2c[c]ccc2)N1 + hydrogen atom, [H]	470.3
C-H	CC(=O)C1CCCC(Cc2cc[c]cc2)N1 + hydrogen atom, [H]	472.1
N-H	CC(=O)C1CCCC(Cc2ccccc2)[N]1 + hydrogen atom, [H]	400.5

CC(=O)C1CCCC(N(C)C)N1

bond	radicals formed	bond dissociation enthalpy (kJ/mol)
C-C	methyl radical, [CH3] + CN(C)C1CCCC([C]=O)N1	351.4
C-C	acetyl radical, C[C]=O + CN(C)C1CCC[CH]N1	316.8
C-N	CC(=O)C1CCC[CH]N1 + C[N]C	310.3
C-N	C[N]C1CCCC(C(C)=O)N1 + methyl radical, [CH3]	326.4
C-H	[CH2]C(=O)C1CCCC(N(C)C)N1 + hydrogen atom, [H]	403.5
C-H	CC(=O)C1[CH]CCC(N(C)C)N1 + hydrogen atom, [H]	419.1
C-H	CC(=O)C1C[CH]CC(N(C)C)N1 + hydrogen atom, [H]	415.8
C-H	CC(=O)C1CC[CH]C(N(C)C)N1 + hydrogen atom, [H]	418.7
C-H	CC(=O)C1CCC[C](N(C)C)N1 + hydrogen atom, [H]	381.1
C-H	[CH2]N(C)C1CCCC(C(C)=O)N1 + hydrogen atom, [H]	383.3
N-H	CC(=O)C1CCCC(N(C)C)[N]1 + hydrogen atom, [H]	396.1

CC(=O)C1CCCC(N)N1

bond	radicals formed	bond dissociation enthalpy (kJ/mol)
C-C	methyl radical, [CH3] + NC1CCCC([C]=O)N1	347.6
C-C	acetyl radical, C[C]=O + NC1CCC[CH]N1	316.5
C-N	CC(=O)C1CCC[CH]N1 + amino radical, [NH2]	345.2
C-H	[CH2]C(=O)C1CCCC(N)N1 + hydrogen atom, [H]	400.2
C-H	CC(=O)C1[CH]CCC(N)N1 + hydrogen atom, [H]	416.3
C-H	CC(=O)C1C[CH]CC(N)N1 + hydrogen atom, [H]	414.4
C-H	CC(=O)C1CC[CH]C(N)N1 + hydrogen atom, [H]	419.7
C-H	CC(=O)C1CCC[C](N)N1 + hydrogen atom, [H]	378.3
N-H	CC(=O)C1CCCC([NH])N1 + hydrogen atom, [H]	427.3
N-H	CC(=O)C1CCCC(N)[N]1 + hydrogen atom, [H]	394.9

CC(=O)C1CCCC(O)N1

bond	radicals formed	bond dissociation enthalpy (kJ/mol)
C-C	methyl radical, [CH3] + O=[C]C1CCCC(O)N1	352.7
C-C	acetyl radical, C[C]=O + OC1CCC[CH]N1	319.3
C-O	CC(=O)C1CCC[CH]N1 + hydroxyl radical, [OH]	391.0
C-H	[CH2]C(=O)C1CCCC(O)N1 + hydrogen atom, [H]	403.5
C-H	CC(=O)C1[CH]CCC(O)N1 + hydrogen atom, [H]	424.6
C-H	CC(=O)C1C[CH]CC(O)N1 + hydrogen atom, [H]	416.2
C-H	CC(=O)C1CC[CH]C(O)N1 + hydrogen atom, [H]	423.3
C-H	CC(=O)C1CCC[C](O)N1 + hydrogen atom, [H]	392.7
O-H	CC(=O)C1CCCC([O])N1 + hydrogen atom, [H]	443.5
N-H	CC(=O)C1CCCC(O)[N]1 + hydrogen atom, [H]	400.0

CC(=O)C1CCCC(S(C)(=O)=O)N1

bond	radicals formed	bond dissociation enthalpy (kJ/mol)
C-C	methyl radical, [CH3] + CS(=O)(=O)C1CCCC([C]=O)N1	354.2
C-C	acetyl radical, C[C]=O + CS(=O)(=O)C1CCC[CH]N1	317.3
C-S	CC(=O)C1CCC[CH]N1 + C[S](=O)=O	273.7
C-S	CC(=O)C1CCCC([S](=O)=O)N1 + methyl radical, [CH3]	279.0
C-H	[CH2]C(=O)C1CCCC(S(C)(=O)=O)N1 + hydrogen atom, [H]	404.9
C-H	CC(=O)C1[CH]CCC(S(C)(=O)=O)N1 + hydrogen atom, [H]	418.2
C-H	CC(=O)C1C[CH]CC(S(C)(=O)=O)N1 + hydrogen atom, [H]	414.1
C-H	CC(=O)C1CCC[C](S(C)(=O)=O)N1 + hydrogen atom, [H]	366.5
C-H	[CH2]S(=O)(=O)C1CCCC(C(C)=O)N1 + hydrogen atom, [H]	435.5
N-H	CC(=O)C1CCCC(S(C)(=O)=O)[N]1 + hydrogen atom, [H]	406.4

CC(=O)C1CCCC(S)N1

bond	radicals formed	bond dissociation enthalpy (kJ/mol)
C-C	methyl radical, [CH3] + O=[C]C1CCCC(S)N1	353.2
C-C	acetyl radical, C[C]=O + SC1CCC[CH]N1	318.1
C-S	CC(=O)C1CCC[CH]N1 + sulfanyl radical, [SH]	287.5
C-H	[CH2]C(=O)C1CCCC(S)N1 + hydrogen atom, [H]	401.3
C-H	CC(=O)C1[CH]CCC(S)N1 + hydrogen atom, [H]	418.5
C-H	CC(=O)C1C[CH]CC(S)N1 + hydrogen atom, [H]	411.6
C-H	CC(=O)C1CC[CH]C(S)N1 + hydrogen atom, [H]	418.9
C-H	CC(=O)C1CCC[C](S)N1 + hydrogen atom, [H]	369.6
S-H	CC(=O)C1CCCC([S])N1 + hydrogen atom, [H]	362.6
N-H	CC(=O)C1CCCC(S)[N]1 + hydrogen atom, [H]	406.8

CC(=O)C1CCCCN1

bond	radicals formed	bond dissociation enthalpy (kJ/mol)
C-C	methyl radical, [CH3] + O=[C]C1CCCCN1	349.4
C-C	acetyl radical, C[C]=O + [CH]1CCCCN1	318.6
C-H	[CH2]C(=O)C1CCCCN1 + hydrogen atom, [H]	401.8
C-H	CC(=O)C1[CH]CCCN1 + hydrogen atom, [H]	423.3
C-H	CC(=O)C1C[CH]CCN1 + hydrogen atom, [H]	415.1
C-H	CC(=O)C1CC[CH]CN1 + hydrogen atom, [H]	420.7
C-H	CC(=O)C1CCC[CH]N1 + hydrogen atom, [H]	384.1
N-H	CC(=O)C1CCCC[N]1 + hydrogen atom, [H]	396.9

CC(=O)NC1CCCC(Br)N1

bond	radicals formed	bond dissociation enthalpy (kJ/mol)
C-C	methyl radical, [CH3] + O=[C]NC1CCCC(Br)N1	365.7
C-N	acetyl radical, C[C]=O + [NH]C1CCCC(Br)N1	404.7
C-N	CC([NH])=O + BrC1CCC[CH]N1	384.3
C-Br	CC(=O)NC1CCC[CH]N1 + bromine atom, [Br]	290.6
C-H	[CH2]C(=O)NC1CCCC(Br)N1 + hydrogen atom, [H]	411.8
N-H	CC(=O)[N]C1CCCC(Br)N1 + hydrogen atom, [H]	449.3
C-H	CC(=O)N[C]1CCCC(Br)N1 + hydrogen atom, [H]	388.7
C-H	CC(=O)NC1C[CH]CC(Br)N1 + hydrogen atom, [H]	413.4
C-H	CC(=O)NC1CCC[C](Br)N1 + hydrogen atom, [H]	405.7
N-H	CC(=O)NC1CCCC(Br)[N]1 + hydrogen atom, [H]	413.1